Interaction energies (computed, gas phase, molecules kept rigid in the shapes that they have in contact, zero with the same shapes far apart, from a machine-learned potential, ±0.1 kcal/mol):

**CO[SiH2]CC#N and trimethylamine, CN(C)C, Si···C**

distance (Å): energy (kcal/mol)
3.56: -2.7
3.76: -5.1
3.96: -5.6
4.16: -5.3
4.36: -4.7
4.66: -3.6
4.96: -2.6
5.46: -1.5
5.96: -0.9
6.96: -0.4
7.96: -0.2
9.96: 0.0

**hydronium, [OH3+] and hydrogen fluoride, F, H···F**

1.10: -2.7
1.30: -16.4
1.50: -19.1
1.70: -17.8
1.90: -15.5
2.20: -12.1
2.50: -9.5
3.00: -6.6
3.50: -4.9
4.50: -3.0
5.50: -2.1
7.50: -1.2

**FC/C=C/Cl and fluoroform, FC(F)F, Cl···C**

3.42: -1.8
3.62: -2.9
3.82: -3.2
4.02: -3.0
4.22: -2.7
4.52: -2.1
4.82: -1.6
5.32: -1.0
5.82: -0.6
6.82: -0.2
7.82: -0.1
9.82: 0.0

**COCSC and formamide, NC=O, O···H**

1.57: -4.3
1.77: -8.5
1.97: -9.4
2.17: -8.9
2.37: -7.9
2.67: -6.2
2.97: -4.7
3.47: -3.0
3.97: -1.9
4.97: -0.8
5.97: -0.4
7.97: -0.1

**BrC1CCC1 and acetamide, CC(N)=O, Br···C**

3.30: -3.6
3.50: -5.3
3.70: -5.7
3.90: -5.4
4.10: -4.9
4.40: -4.0
4.70: -3.2
5.20: -2.1
5.70: -1.4
6.70: -0.7
7.70: -0.4
9.70: -0.2

**CC/C=C/P and methyl formate, COC=O, P···C**

3.36: -2.0
3.56: -3.3
3.76: -3.6
3.96: -3.4
4.16: -3.0
4.46: -2.4
4.76: -1.9
5.26: -1.2
5.76: -0.7
6.76: -0.3
7.76: -0.2
9.76: -0.1